Conformers (computed, gas phase, atoms numbered as in the SMILES, hydrogens last, ±0.1 kcal/mol)

c1ccc(COCc2ccco2)cc1

conformer	shape	energy above the lowest (kcal/mol)
1	C3-C4-C5-O6 129°; C4-C5-O6-C7 -62°; C5-O6-C7-C8 -59°; O6-C7-C8-C9 114°	0.00
2	C3-C4-C5-O6 -140°; C4-C5-O6-C7 69°; C5-O6-C7-C8 178°; O6-C7-C8-C9 107°	1.20
3	C3-C4-C5-O6 42°; C4-C5-O6-C7 -178°; C5-O6-C7-C8 68°; O6-C7-C8-C9 -111°	1.38
4	C3-C4-C5-O6 139°; C4-C5-O6-C7 -67°; C5-O6-C7-C8 -175°; O6-C7-C8-C9 5°	1.74
5	C3-C4-C5-O6 59°; C4-C5-O6-C7 -173°; C5-O6-C7-C8 66°; O6-C7-C8-C9 67°	1.88

c1ccc(COCc2ccncc2)cc1

conformer	shape	energy above the lowest (kcal/mol)
1	C3-C4-C5-O6 124°; C4-C5-O6-C7 -62°; C5-O6-C7-C8 -65°; O6-C7-C8-C9 139°	0.00
2	C3-C4-C5-O6 -57°; C4-C5-O6-C7 -63°; C5-O6-C7-C8 -68°; O6-C7-C8-C9 145°	0.06
3	C3-C4-C5-O6 137°; C4-C5-O6-C7 -66°; C5-O6-C7-C8 -174°; O6-C7-C8-C9 17°	0.62
4	C3-C4-C5-O6 39°; C4-C5-O6-C7 177°; C5-O6-C7-C8 -71°; O6-C7-C8-C9 143°	1.16
5	C3-C4-C5-O6 -136°; C4-C5-O6-C7 -179°; C5-O6-C7-C8 179°; O6-C7-C8-C9 -7°	1.36

c1ccc(OCOCC2CC2)cc1

conformer	shape	energy above the lowest (kcal/mol)
1	C3-C4-O5-C6 -8°; C4-O5-C6-O7 72°; O5-C6-O7-C8 59°; C6-O7-C8-C9 61°; O7-C8-C9-C10 -92°	0.00
2	C3-C4-O5-C6 -172°; C4-O5-C6-O7 -71°; O5-C6-O7-C8 -63°; C6-O7-C8-C9 91°; O7-C8-C9-C10 144°	0.25
3	C3-C4-O5-C6 -8°; C4-O5-C6-O7 73°; O5-C6-O7-C8 65°; C6-O7-C8-C9 176°; O7-C8-C9-C10 -36°	0.70
4	C3-C4-O5-C6 173°; C4-O5-C6-O7 70°; O5-C6-O7-C8 55°; C6-O7-C8-C9 55°; O7-C8-C9-C10 141°	0.86
5	C3-C4-O5-C6 177°; C4-O5-C6-O7 -179°; O5-C6-O7-C8 68°; C6-O7-C8-C9 172°; O7-C8-C9-C10 152°	2.41